**Calculated effects of one substituent (isolated molecules, 298.15 K, machine-learned potential, ±3 kJ/mol)**

Bond dissociation enthalpy:

substituent	molecule	product	bond dissociation enthalpy (kJ/mol)
methyl	Cc1ccc2cccc(C(F)(F)F)c2c1	Cc1c[c]c2cccc(C(F)(F)F)c2c1 + [H]	473.4
acetamido	CC(=O)Nc1ccc2cccc(C(F)(F)F)c2c1	CC(=O)Nc1c[c]c2cccc(C(F)(F)F)c2c1 + [H]	473.9
carbamoyl	NC(=O)c1ccc2cccc(C(F)(F)F)c2c1	NC(=O)c1c[c]c2cccc(C(F)(F)F)c2c1 + [H]	474.5
bromo	FC(F)(F)c1cccc2ccc(Br)cc12	FC(F)(F)c1cccc2[c]cc(Br)cc12 + [H]	474.7
hydroxy	Oc1ccc2cccc(C(F)(F)F)c2c1	Oc1c[c]c2cccc(C(F)(F)F)c2c1 + [H]	474.8

substituent	molecule	product	bond dissociation enthalpy (kJ/mol)
acetyl	CC(=O)c1c[nH]c2cc(C(N)=O)ccc12	CC(=O)c1c[nH]c2cc(C(N)=O)[c]cc12 + [H]	464.1
mercapto	NC(=O)c1ccc2c(S)c[nH]c2c1	NC(=O)c1[c]cc2c(S)c[nH]c2c1 + [H]	464.9
amino	NC(=O)c1ccc2c(N)c[nH]c2c1	NC(=O)c1[c]cc2c(N)c[nH]c2c1 + [H]	465.2
hydroxy	NC(=O)c1ccc2c(O)c[nH]c2c1	NC(=O)c1[c]cc2c(O)c[nH]c2c1 + [H]	465.3
methoxy	COc1c[nH]c2cc(C(N)=O)ccc12	COc1c[nH]c2cc(C(N)=O)[c]cc12 + [H]	465.3

Deprotonation enthalpy:

substituent	molecule	product	deprotonation enthalpy (kJ/mol)
formyl	CCCC(=O)OCC=O	CCCC(=O)O[CH-]C=O	1493.2
acetyl	CCCC(=O)OCC(C)=O	CCCC(=O)O[CH-]C(C)=O	1506.8
methylsulfonyl	CCCC(=O)OCS(C)(=O)=O	CCCC(=O)O[CH-]S(C)(=O)=O	1516.6
carboxy	CCCC(=O)OCC(=O)O	CCCC(=O)O[CH-]C(=O)O	1520.1
methoxycarbonyl	CCCC(=O)OCC(=O)OC	CCCC(=O)O[CH-]C(=O)OC	1533.5